# Bond strengths (computed, isolated molecules, 298.15 K, some bonds left out, ±2 kJ/mol)

## C=C(C)C(CN)CS(C)(=O)=O

{"bond": "C-C", "radicals_formed": "C=C(C)[CH]CS(C)(=O)=O + [CH2]N", "bond_dissociation_enthalpy_kj_per_mol": 283.1}
{"bond": "C-S", "radicals_formed": "C=C(C)C(CN)C[S](=O)=O + [CH3]", "bond_dissociation_enthalpy_kj_per_mol": 297.1}
{"bond": "C-S", "radicals_formed": "[CH2]C(CN)C(=C)C + C[S](=O)=O", "bond_dissociation_enthalpy_kj_per_mol": 304.5}
{"bond": "C-C", "radicals_formed": "C=C(C)[CH]CN + [CH2]S(C)(=O)=O", "bond_dissociation_enthalpy_kj_per_mol": 335.4}
{"bond": "C-H", "radicals_formed": "C=C(C)[C](CN)CS(C)(=O)=O + [H]", "bond_dissociation_enthalpy_kj_per_mol": 360.9}
{"bond": "C-N", "radicals_formed": "[CH2]C(CS(C)(=O)=O)C(=C)C + [NH2]", "bond_dissociation_enthalpy_kj_per_mol": 362.3}
{"bond": "C-H", "radicals_formed": "[CH2]C(=C)C(CN)CS(C)(=O)=O + [H]", "bond_dissociation_enthalpy_kj_per_mol": 368.1}
{"bond": "C-H", "radicals_formed": "C=C(C)C([CH]N)CS(C)(=O)=O + [H]", "bond_dissociation_enthalpy_kj_per_mol": 382.7}
{"bond": "C-C", "radicals_formed": "C=[C]C + CS(=O)(=O)C[CH]CN", "bond_dissociation_enthalpy_kj_per_mol": 395.4}
{"bond": "C-C", "radicals_formed": "C=[C]C(CN)CS(C)(=O)=O + [CH3]", "bond_dissociation_enthalpy_kj_per_mol": 413.7}
{"bond": "C-H", "radicals_formed": "C=C(C)C([CH]S(C)(=O)=O)CN + [H]", "bond_dissociation_enthalpy_kj_per_mol": 417.5}
{"bond": "N-H", "radicals_formed": "C=C(C)C(C[NH])CS(C)(=O)=O + [H]", "bond_dissociation_enthalpy_kj_per_mol": 419.7}
{"bond": "C-H", "radicals_formed": "[CH2]S(=O)(=O)CC(CN)C(=C)C + [H]", "bond_dissociation_enthalpy_kj_per_mol": 432.3}
{"bond": "C-H", "radicals_formed": "[CH]=C(C)C(CN)CS(C)(=O)=O + [H]", "bond_dissociation_enthalpy_kj_per_mol": 465.8}

## NCC(O)CS

{"bond": "C-S", "radicals_formed": "[CH2]C(O)CN + [SH]", "bond_dissociation_enthalpy_kj_per_mol": 316.4}
{"bond": "C-C", "radicals_formed": "NC[CH]O + [CH2]S", "bond_dissociation_enthalpy_kj_per_mol": 333.5}
{"bond": "C-C", "radicals_formed": "[CH2]N + O[CH]CS", "bond_dissociation_enthalpy_kj_per_mol": 333.5}
{"bond": "S-H", "radicals_formed": "NCC(O)C[S] + [H]", "bond_dissociation_enthalpy_kj_per_mol": 359.4}
{"bond": "C-N", "radicals_formed": "[NH2] + [CH2]C(O)CS", "bond_dissociation_enthalpy_kj_per_mol": 365.5}
{"bond": "C-H", "radicals_formed": "NC[C](O)CS + [H]", "bond_dissociation_enthalpy_kj_per_mol": 378.7}
{"bond": "C-H", "radicals_formed": "NCC(O)[CH]S + [H]", "bond_dissociation_enthalpy_kj_per_mol": 389.8}
{"bond": "C-H", "radicals_formed": "N[CH]C(O)CS + [H]", "bond_dissociation_enthalpy_kj_per_mol": 389.9}
{"bond": "C-O", "radicals_formed": "NC[CH]CS + [OH]", "bond_dissociation_enthalpy_kj_per_mol": 404.4}
{"bond": "N-H", "radicals_formed": "[NH]CC(O)CS + [H]", "bond_dissociation_enthalpy_kj_per_mol": 419.1}
{"bond": "O-H", "radicals_formed": "NCC([O])CS + [H]", "bond_dissociation_enthalpy_kj_per_mol": 450.9}

## CN(C)c1cc(-c2ccccc2)nc(C(N)=O)n1

{"bond": "C-N", "radicals_formed": "[CH3] + C[N]c1cc(-c2ccccc2)nc(C(N)=O)n1", "bond_dissociation_enthalpy_kj_per_mol": 336.1}
{"bond": "C-H", "radicals_formed": "[CH2]N(C)c1cc(-c2ccccc2)nc(C(N)=O)n1 + [H]", "bond_dissociation_enthalpy_kj_per_mol": 384.0}
{"bond": "C-C", "radicals_formed": "CN(C)c1cc(-c2ccccc2)n[c]n1 + N[C]=O", "bond_dissociation_enthalpy_kj_per_mol": 404.2}
{"bond": "C-N", "radicals_formed": "C[N]C + NC(=O)c1n[c]cc(-c2ccccc2)n1", "bond_dissociation_enthalpy_kj_per_mol": 422.5}
{"bond": "C-N", "radicals_formed": "CN(C)c1cc(-c2ccccc2)nc([C]=O)n1 + [NH2]", "bond_dissociation_enthalpy_kj_per_mol": 428.1}
{"bond": "C-H", "radicals_formed": "CN(C)c1cc(-c2[c]cccc2)nc(C(N)=O)n1 + [H]", "bond_dissociation_enthalpy_kj_per_mol": 467.5}
{"bond": "C-H", "radicals_formed": "CN(C)c1[c]c(-c2ccccc2)nc(C(N)=O)n1 + [H]", "bond_dissociation_enthalpy_kj_per_mol": 468.2}
{"bond": "C-H", "radicals_formed": "CN(C)c1cc(-c2c[c]ccc2)nc(C(N)=O)n1 + [H]", "bond_dissociation_enthalpy_kj_per_mol": 471.5}
{"bond": "C-H", "radicals_formed": "CN(C)c1cc(-c2cc[c]cc2)nc(C(N)=O)n1 + [H]", "bond_dissociation_enthalpy_kj_per_mol": 472.5}
{"bond": "N-H", "radicals_formed": "CN(C)c1cc(-c2ccccc2)nc(C([NH])=O)n1 + [H]", "bond_dissociation_enthalpy_kj_per_mol": 480.7}
{"bond": "C-C", "radicals_formed": "CN(C)c1c[c]nc(C(N)=O)n1 + [c]1ccccc1", "bond_dissociation_enthalpy_kj_per_mol": 481.2}

## CC(C)(C)C1CC(S)C1

{"bond": "C-S", "radicals_formed": "CC(C)(C)C1C[CH]C1 + [SH]", "bond_dissociation_enthalpy_kj_per_mol": 320.8}
{"bond": "C-C", "radicals_formed": "[CH3] + C[C](C)C1CC(S)C1", "bond_dissociation_enthalpy_kj_per_mol": 362.7}
{"bond": "C-C", "radicals_formed": "C[C](C)C + SC1C[CH]C1", "bond_dissociation_enthalpy_kj_per_mol": 368.2}
{"bond": "C-H", "radicals_formed": "CC(C)(C)C1C[C](S)C1 + [H]", "bond_dissociation_enthalpy_kj_per_mol": 395.8}
{"bond": "C-H", "radicals_formed": "CC(C)(C)[C]1CC(S)C1 + [H]", "bond_dissociation_enthalpy_kj_per_mol": 412.2}
{"bond": "C-H", "radicals_formed": "CC(C)(C)C1[CH]C(S)C1 + [H]", "bond_dissociation_enthalpy_kj_per_mol": 415.7}
{"bond": "C-H", "radicals_formed": "[CH2]C(C)(C)C1CC(S)C1 + [H]", "bond_dissociation_enthalpy_kj_per_mol": 428.5}

## CC(=O)Nc1ccc2cnncc2c1C

{"bond": "C-N", "radicals_formed": "C[C]=O + Cc1c([NH])ccc2cnncc12", "bond_dissociation_enthalpy_kj_per_mol": 338.8}
{"bond": "C-H", "radicals_formed": "[CH2]c1c(NC(C)=O)ccc2cnncc12 + [H]", "bond_dissociation_enthalpy_kj_per_mol": 369.0}
{"bond": "C-C", "radicals_formed": "[CH3] + Cc1c(N[C]=O)ccc2cnncc12", "bond_dissociation_enthalpy_kj_per_mol": 369.9}
{"bond": "N-H", "radicals_formed": "CC(=O)[N]c1ccc2cnncc2c1C + [H]", "bond_dissociation_enthalpy_kj_per_mol": 396.5}
{"bond": "C-H", "radicals_formed": "[CH2]C(=O)Nc1ccc2cnncc2c1C + [H]", "bond_dissociation_enthalpy_kj_per_mol": 412.7}
{"bond": "C-C", "radicals_formed": "CC(=O)Nc1[c]c2cnncc2cc1 + [CH3]", "bond_dissociation_enthalpy_kj_per_mol": 431.5}
{"bond": "C-H", "radicals_formed": "CC(=O)Nc1ccc2cnn[c]c2c1C + [H]", "bond_dissociation_enthalpy_kj_per_mol": 437.2}
{"bond": "C-H", "radicals_formed": "CC(=O)Nc1ccc2[c]nncc2c1C + [H]", "bond_dissociation_enthalpy_kj_per_mol": 448.6}
{"bond": "C-N", "radicals_formed": "CC([NH])=O + Cc1[c]ccc2cnncc12", "bond_dissociation_enthalpy_kj_per_mol": 452.9}
{"bond": "C-H", "radicals_formed": "CC(=O)Nc1[c]cc2cnncc2c1C + [H]", "bond_dissociation_enthalpy_kj_per_mol": 471.3}
{"bond": "C-H", "radicals_formed": "CC(=O)Nc1c[c]c2cnncc2c1C + [H]", "bond_dissociation_enthalpy_kj_per_mol": 476.6}

## COc1ccc(CS)cc1

{"bond": "C-S", "radicals_formed": "[CH2]c1ccc(OC)cc1 + [SH]", "bond_dissociation_enthalpy_kj_per_mol": 259.8}
{"bond": "C-O", "radicals_formed": "[CH3] + [O]c1ccc(CS)cc1", "bond_dissociation_enthalpy_kj_per_mol": 268.3}
{"bond": "C-H", "radicals_formed": "COc1ccc([CH]S)cc1 + [H]", "bond_dissociation_enthalpy_kj_per_mol": 351.7}
{"bond": "S-H", "radicals_formed": "COc1ccc(C[S])cc1 + [H]", "bond_dissociation_enthalpy_kj_per_mol": 365.2}
{"bond": "C-C", "radicals_formed": "COc1cc[c]cc1 + [CH2]S", "bond_dissociation_enthalpy_kj_per_mol": 407.0}
{"bond": "C-H", "radicals_formed": "[CH2]Oc1ccc(CS)cc1 + [H]", "bond_dissociation_enthalpy_kj_per_mol": 408.3}
{"bond": "C-O", "radicals_formed": "C[O] + SCc1cc[c]cc1", "bond_dissociation_enthalpy_kj_per_mol": 426.5}
{"bond": "C-H", "radicals_formed": "COc1c[c]c(CS)cc1 + [H]", "bond_dissociation_enthalpy_kj_per_mol": 470.8}
{"bond": "C-H", "radicals_formed": "COc1[c]cc(CS)cc1 + [H]", "bond_dissociation_enthalpy_kj_per_mol": 471.3}